Distorted molecules: calculated positions (bohr) and forces (hartree/bohr, ±0.00018); atoms in the order of the SMILES, hydrogens last

# O=CN(CCCO)CC1CCC1

Energy above the relaxed shape: 0.1885 hartree

29
positions, forces
O -3.298 -2.941 4.573 0.0424 0.0506 -0.0576
C -2.629 -1.141 3.080 -0.0303 -0.0189 0.0362
N -0.380 -0.719 1.706 -0.1156 -0.0226 0.0344
C 1.036 -2.972 1.482 0.1060 0.0585 0.0418
C 3.003 -2.629 4.210 -0.0384 -0.1006 -0.0480
C 4.282 -0.293 4.649 -0.0350 0.0633 -0.1072
O 5.985 0.346 2.413 -0.1502 -0.2521 -0.0016
C -0.500 1.470 0.033 0.1586 -0.1185 -0.0642
C -1.004 0.777 -2.765 0.0533 -0.0092 0.0787
C -0.813 2.860 -4.503 -0.0135 0.0793 -0.0992
C -3.212 1.727 -5.754 -0.0318 -0.0240 -0.0766
C -3.602 0.174 -3.419 -0.0698 -0.0185 0.0283
H -4.077 0.412 2.869 0.0183 -0.0079 -0.0012
H 0.079 -4.737 1.682 -0.0079 -0.0055 -0.0056
H 2.557 -2.642 0.056 -0.0215 -0.0161 0.0010
H 4.384 -4.172 3.793 -0.0105 0.0054 0.0167
H 1.561 -3.101 5.705 0.0240 0.0042 -0.0092
H 2.624 1.051 4.506 0.0280 0.0046 0.0207
H 5.397 -0.444 6.168 0.0337 0.0084 0.0640
H 6.731 1.677 2.511 0.1209 0.2289 0.0304
H -1.467 2.796 0.773 -0.0776 0.0918 0.0488
H 1.625 1.966 0.227 -0.0307 0.0117 -0.0147
H 0.336 -0.566 -3.473 0.0058 -0.0197 0.0078
H -1.581 4.652 -3.869 0.0102 0.0065 0.0153
H 0.733 3.420 -6.072 -0.0237 -0.0227 0.0478
H -4.956 2.898 -6.420 0.0381 -0.0154 0.0084
H -2.680 0.262 -7.374 -0.0106 0.0358 0.0278
H -5.066 1.048 -2.049 0.0248 -0.0099 -0.0197
H -4.133 -1.848 -3.552 0.0029 0.0125 -0.0035

# C=C[C@@H](OC/C=C\OC(C)=O)C(C)=O

Energy above the relaxed shape: 0.2029 hartree

28
positions, forces
C -6.212 1.543 1.695 -0.2220 0.2224 -0.0786
C -4.751 -0.040 2.270 0.2172 -0.1048 -0.0166
C -1.964 -0.101 0.946 -0.0530 -0.0646 0.1544
O -1.943 1.169 -0.981 0.0333 0.1681 -0.1182
C -2.582 0.375 -3.328 0.0790 -0.0345 0.0175
C -0.849 -1.571 -4.360 -0.0139 -0.0064 -0.0370
C 1.419 -2.273 -3.609 0.0354 -0.0657 -0.0582
O 2.625 -1.510 -1.553 0.0201 0.0292 0.0306
C 5.102 -2.404 -1.218 -0.0391 0.0427 0.0482
C 6.332 -1.062 0.967 -0.0103 -0.0098 0.0051
O 5.822 -4.048 -2.443 0.0448 -0.0586 -0.0428
C 0.062 0.647 3.071 -0.1082 0.1178 -0.1810
C 0.812 3.250 2.825 0.1147 0.0117 -0.0003
O 0.785 -0.824 4.349 0.0835 -0.1635 0.1556
H -6.104 3.178 0.002 0.0073 -0.0513 0.0454
H -8.150 1.781 2.746 0.0375 -0.0052 -0.0206
H -4.777 -1.184 3.721 -0.0143 -0.0608 0.0738
H -1.625 -1.940 0.512 0.0137 -0.0680 0.0003
H -4.230 -0.386 -3.253 -0.1146 -0.0645 0.0120
H -3.051 1.776 -4.537 0.0101 0.0616 -0.0377
H -1.585 -2.588 -6.077 0.0113 0.0135 0.0190
H 2.637 -3.821 -4.816 -0.0383 0.0410 0.0332
H 8.207 -1.735 1.455 -0.0005 -0.0017 -0.0091
H 6.325 0.895 0.505 0.0053 0.0178 -0.0021
H 5.155 -1.242 2.653 -0.0023 -0.0023 -0.0035
H 1.969 3.422 0.898 -0.0357 -0.0002 0.0363
H -0.813 4.390 2.909 -0.0110 0.0261 0.0018
H 2.528 3.460 4.332 -0.0500 0.0100 -0.0276